# Tautomers, computed (gas phase, 298.15 K, ±2 kJ/mol)

tautomer A,tautomer B,ΔH (A to B) (kJ/mol),ΔG (A to B) (kJ/mol),B at equilibrium (%)
CC(=O)OC1CC(Cl)CCC1=O,C=C(O)OC1=C(O)CCC(Cl)C1,143,145,<1
CC(=O)OC1CC(Cl)CCC1=O,CC(=O)OC1CC(Cl)CC=C1O,35,36,<1
CC(=O)OC1CC(Cl)CCC1=O,C=C(O)OC1CC(Cl)CCC1=O,114,116,<1
CC(=O)OC1CC(Cl)CCC1=O,C=C(O)OC1CC(Cl)CC=C1O,151,153,<1